**Tautomers (computed, isolated molecules, 298.15 K, machine-learned potential, ±1.7 kJ/mol)**

tautomer A	tautomer B	ΔH (A to B) (kJ/mol)	ΔG (A to B) (kJ/mol)	B at equilibrium (%)
CSC(=O)C(=O)C(C)=O	C=C(O)C(=O)C(=O)SC	8.9	15.6	<1